Computed reaction enthalpies from bond strengths (isolated molecules, 298.15 K, bond dissociation enthalpies in kcal/mol, machine-learned potential, ±0.5 kcal/mol)

Fc1nc(Br)co1 + hydrogen bromide (Br) → bromine (BrBr) + Fc1ncco1; broken Br-C in Fc1nc(Br)co1 85.2, Br-H in hydrogen bromide (Br) 87.2; formed Br-Br in bromine (BrBr) 46.0, C-H in Fc1ncco1 119.7; ΔH 172.4 - 165.7 = 6.7 kcal/mol

CC(O)CS(C)(=O)=O + water (O) → CS(=O)(=O)O + 2-propanol (CC(C)O); broken S-C in CC(O)CS(C)(=O)=O 74.5, O-H in water (O) 118.6; formed S-O in CS(=O)(=O)O 90.4, C-H in 2-propanol (CC(C)O) 102.2; ΔH 193.1 - 192.6 = 0.5 kcal/mol